## Computed effects of one substituent (gas phase, 298.15 K, ±0.5 kcal/mol)

### Bond dissociation enthalpy

substituent: molecule | product | bond dissociation enthalpy (kcal/mol)
- dimethylamino: CN(C)c1cccc(NC(=O)CC(=O)O)c1 | CN(C)c1[c]ccc(NC(=O)CC(=O)O)c1 + [H] | 111.9
- carbamoyl: NC(=O)c1cccc(NC(=O)CC(=O)O)c1 | NC(=O)c1[c]ccc(NC(=O)CC(=O)O)c1 + [H] | 112.0
- tert-butyl: CC(C)(C)c1cccc(NC(=O)CC(=O)O)c1 | CC(C)(C)c1[c]ccc(NC(=O)CC(=O)O)c1 + [H] | 112.0
- cyclopropyl: O=C(O)CC(=O)Nc1cccc(C2CC2)c1 | O=C(O)CC(=O)Nc1cc[c]c(C2CC2)c1 + [H] | 112.8
- acetyl: CC(=O)c1cccc(NC(=O)CC(=O)O)c1 | CC(=O)c1[c]ccc(NC(=O)CC(=O)O)c1 + [H] | 112.8
- isopropyl: CC(C)c1cccc(NC(=O)CC(=O)O)c1 | CC(C)c1[c]ccc(NC(=O)CC(=O)O)c1 + [H] | 112.9
- vinyl: C=Cc1cccc(NC(=O)CC(=O)O)c1 | C=Cc1[c]ccc(NC(=O)CC(=O)O)c1 + [H] | 113.1
- aminomethyl: NCc1cccc(NC(=O)CC(=O)O)c1 | NCc1[c]ccc(NC(=O)CC(=O)O)c1 + [H] | 113.2
- methyl: Cc1cccc(NC(=O)CC(=O)O)c1 | Cc1[c]ccc(NC(=O)CC(=O)O)c1 + [H] | 113.3
- ethyl: CCc1cccc(NC(=O)CC(=O)O)c1 | CCc1[c]ccc(NC(=O)CC(=O)O)c1 + [H] | 113.3
- H: O=C(O)CC(=O)Nc1ccccc1 | O=C(O)CC(=O)Nc1cc[c]cc1 + [H] | 113.4
- methylthio: CSc1cccc(NC(=O)CC(=O)O)c1 | CSc1[c]ccc(NC(=O)CC(=O)O)c1 + [H] | 113.6
- mercapto: O=C(O)CC(=O)Nc1cccc(S)c1 | O=C(O)CC(=O)Nc1cc[c]c(S)c1 + [H] | 113.9
- amino: Nc1cccc(NC(=O)CC(=O)O)c1 | Nc1[c]ccc(NC(=O)CC(=O)O)c1 + [H] | 113.9
- methoxy: COc1cccc(NC(=O)CC(=O)O)c1 | COc1[c]ccc(NC(=O)CC(=O)O)c1 + [H] | 114.1
- formyl: O=Cc1cccc(NC(=O)CC(=O)O)c1 | O=Cc1[c]ccc(NC(=O)CC(=O)O)c1 + [H] | 114.1
- acetamido: CC(=O)Nc1cccc(NC(=O)CC(=O)O)c1 | CC(=O)Nc1[c]ccc(NC(=O)CC(=O)O)c1 + [H] | 114.1
- hydroxymethyl: O=C(O)CC(=O)Nc1cccc(CO)c1 | O=C(O)CC(=O)Nc1cc[c]c(CO)c1 + [H] | 114.2
- acetoxy: CC(=O)Oc1cccc(NC(=O)CC(=O)O)c1 | CC(=O)Oc1[c]ccc(NC(=O)CC(=O)O)c1 + [H] | 114.3
- methoxycarbonyl: COC(=O)c1cccc(NC(=O)CC(=O)O)c1 | COC(=O)c1[c]ccc(NC(=O)CC(=O)O)c1 + [H] | 114.4
- carboxy: O=C(O)CC(=O)Nc1cccc(C(=O)O)c1 | O=C(O)CC(=O)Nc1cc[c]c(C(=O)O)c1 + [H] | 114.5
- ethynyl: C#Cc1cccc(NC(=O)CC(=O)O)c1 | C#Cc1[c]ccc(NC(=O)CC(=O)O)c1 + [H] | 114.6
- bromo: O=C(O)CC(=O)Nc1cccc(Br)c1 | O=C(O)CC(=O)Nc1cc[c]c(Br)c1 + [H] | 114.7
- hydroxy: O=C(O)CC(=O)Nc1cccc(O)c1 | O=C(O)CC(=O)Nc1cc[c]c(O)c1 + [H] | 114.8
- trifluoromethyl: O=C(O)CC(=O)Nc1cccc(C(F)(F)F)c1 | O=C(O)CC(=O)Nc1cc[c]c(C(F)(F)F)c1 + [H] | 114.8
- methylsulfonyl: CS(=O)(=O)c1cccc(NC(=O)CC(=O)O)c1 | CS(=O)(=O)c1[c]ccc(NC(=O)CC(=O)O)c1 + [H] | 115.1
- chloro: O=C(O)CC(=O)Nc1cccc(Cl)c1 | O=C(O)CC(=O)Nc1cc[c]c(Cl)c1 + [H] | 115.1
- cyano: N#Cc1cccc(NC(=O)CC(=O)O)c1 | N#Cc1[c]ccc(NC(=O)CC(=O)O)c1 + [H] | 115.2
- fluoro: O=C(O)CC(=O)Nc1cccc(F)c1 | O=C(O)CC(=O)Nc1cc[c]c(F)c1 + [H] | 115.9
- nitro: O=C(O)CC(=O)Nc1cccc([N+](=O)[O-])c1 | O=C(O)CC(=O)Nc1cc[c]c([N+](=O)[O-])c1 + [H] | 116.2

### Proton affinity

substituent: molecule | product | proton affinity (kcal/mol)
- nitro: O=[N+]([O-])c1cnc(S)cn1 | O=[N+]([O-])c1c[nH+]c(S)cn1 | 196.6
- cyano: N#Cc1cnc(S)cn1 | N#Cc1c[nH+]c(S)cn1 | 197.4
- trifluoromethyl: FC(F)(F)c1cnc(S)cn1 | FC(F)(F)c1c[nH+]c(S)cn1 | 201.2
- fluoro: Fc1cnc(S)cn1 | Fc1c[nH+]c(S)cn1 | 202.7
- methylsulfonyl: CS(=O)(=O)c1cnc(S)cn1 | CS(=O)(=O)c1c[nH+]c(S)cn1 | 202.7
- carboxy: O=C(O)c1cnc(S)cn1 | O=C(O)c1c[nH+]c(S)cn1 | 203.8
- formyl: O=Cc1cnc(S)cn1 | O=Cc1c[nH+]c(S)cn1 | 204.1
- chloro: Sc1cnc(Cl)cn1 | Sc1cnc(Cl)c[nH+]1 | 204.2
- bromo: Sc1cnc(Br)cn1 | Sc1cnc(Br)c[nH+]1 | 204.8
- acetyl: CC(=O)c1cnc(S)cn1 | CC(=O)c1c[nH+]c(S)cn1 | 207.4
- carbamoyl: NC(=O)c1cnc(S)cn1 | NC(=O)c1c[nH+]c(S)cn1 | 207.7
- ethynyl: C#Cc1cnc(S)cn1 | C#Cc1c[nH+]c(S)cn1 | 208.1
- methoxycarbonyl: COC(=O)c1cnc(S)cn1 | COC(=O)c1c[nH+]c(S)cn1 | 208.4
- H: Sc1cnccn1 | Sc1cncc[nH+]1 | 208.9
- hydroxy: Oc1cnc(S)cn1 | Oc1c[nH+]c(S)cn1 | 209.6
- acetoxy: CC(=O)Oc1cnc(S)cn1 | CC(=O)Oc1c[nH+]c(S)cn1 | 210.8
- vinyl: C=Cc1cnc(S)cn1 | C=Cc1c[nH+]c(S)cn1 | 212.3
- methylthio: CSc1cnc(S)cn1 | CSc1c[nH+]c(S)cn1 | 212.6
- methoxy: COc1cnc(S)cn1 | COc1c[nH+]c(S)cn1 | 212.7
- ethyl: CCc1cnc(S)cn1 | CCc1c[nH+]c(S)cn1 | 213.4
- hydroxymethyl: OCc1cnc(S)cn1 | OCc1c[nH+]c(S)cn1 | 213.6
- isopropyl: CC(C)c1cnc(S)cn1 | CC(C)c1c[nH+]c(S)cn1 | 214.0
- phenyl: Sc1cnc(-c2ccccc2)cn1 | Sc1cnc(-c2ccccc2)c[nH+]1 | 214.2
- cyclopropyl: Sc1cnc(C2CC2)cn1 | Sc1cnc(C2CC2)c[nH+]1 | 214.8
- tert-butyl: CC(C)(C)c1cnc(S)cn1 | CC(C)(C)c1c[nH+]c(S)cn1 | 215.2
- acetamido: CC(=O)Nc1cnc(S)cn1 | CC(=O)Nc1c[nH+]c(S)cn1 | 215.6
- benzyl: Sc1cnc(Cc2ccccc2)cn1 | Sc1cnc(Cc2ccccc2)c[nH+]1 | 215.9
- aminomethyl: NCc1cnc(S)cn1 | NCc1c[nH+]c(S)cn1 | 216.0
- dimethylamino: CN(C)c1cnc(S)cn1 | CN(C)c1c[nH+]c(S)cn1 | 221.5